Isomers (computed, isolated molecules, 298.15 K)

C14H19N3 (±3 kJ/mol):

isomer: ΔH relative to the lowest isomer listed (kJ/mol)
c1ccc(/N=N/[C@@]23CCCN[C@@H]2CCC3)cc1: 72
CC(C)c1nnc2c(C(C)(C)C)cccc2n1: 6
C[C@@H](c1cccc(C(C)(C)C)c1)c1cn[nH]n1: 0

C9H12O (±0.8 kJ/mol):

C=C(C)/C=C(\C=O)C1CC1: 7
C=C(C)/C=C(/C=O)C1CC1: 0